Vibrations, computed (gas phase, harmonic)

**CC(=O)Oc1ccc(S)cc1, C8H8O2S**

Harmonic vibrations (cm^-1): 35, 55, 64, 80, 95, 170, 251, 293, 342, 409, 415, 437, 508, 595, 599, 642, 696, 729, 811, 826, 852, 925, 940, 957, 969, 1029, 1036, 1071, 1125, 1128, 1191, 1244, 1251, 1304, 1332, 1409, 1438, 1480, 1488, 1532, 1630, 1646, 1823, 2721, 3067, 3142, 3184, 3188, 3188, 3210, 3222
Zero-point energy: 88.3 kcal/mol
Entropy at 298.15 K (vibrations below 60 cm^-1 counted as 60): 444.6 J/(mol K)
Rotational constants (GHz): 3.504, 0.425, 0.397

**CC(=O)c1ccc(-c2ccc(F)cc2)cc1, C14H11FO**

Harmonic vibrations (cm^-1): 43, 46, 73, 76, 136, 173, 194, 228, 243, 334, 386, 408, 414, 425, 439, 477, 510, 546, 579, 599, 638, 648, 649, 727, 754, 772, 831, 839, 841, 859, 874, 961, 969, 978, 980, 1004, 1025, 1035, 1044, 1048, 1100, 1115, 1132, 1178, 1203, 1268, 1291, 1298, 1316, 1319, 1333, 1338, 1394, 1424, 1452, 1478, 1488, 1536, 1565, 1607, 1640, 1656, 1659, 1744, 3047, 3118, 3166, 3185, 3186, 3192, 3193, 3204, 3211, 3217, 3218
Zero-point energy: 131.9 kcal/mol
Entropy at 298.15 K (vibrations below 60 cm^-1 counted as 60): 483.5 J/(mol K)
Rotational constants (GHz): 2.255, 0.198, 0.186

**CC(=O)c1ccc(C(=O)O)cc1, C9H8O3**

Harmonic vibrations (cm^-1): 43, 67, 76, 149, 180, 227, 251, 290, 412, 424, 436, 501, 513, 582, 607, 612, 640, 695, 714, 783, 806, 865, 880, 970, 995, 1011, 1036, 1048, 1094, 1118, 1128, 1193, 1220, 1292, 1333, 1338, 1391, 1398, 1436, 1478, 1488, 1544, 1620, 1660, 1749, 1800, 3048, 3119, 3168, 3202, 3209, 3217, 3224, 3779
Zero-point energy: 95.9 kcal/mol
Entropy at 298.15 K (vibrations below 60 cm^-1 counted as 60): 429.7 J/(mol K)
Rotational constants (GHz): 2.847, 0.467, 0.402